**Calculated bond dissociation enthalpies of CCCN(C)C(=O)Cc1ccccc1 (isolated molecules, 298.15 K, from a machine-learned potential, ±2 kJ/mol)**

{"bond": "C-H", "radicals_formed": "CCCN(C)C(=O)Cc1cc[c]cc1 + [H]", "bond_dissociation_enthalpy_kj_per_mol": 472.4}
{"bond": "C-H", "radicals_formed": "CCCN(C)C(=O)Cc1c[c]ccc1 + [H]", "bond_dissociation_enthalpy_kj_per_mol": 470.9}
{"bond": "C-H", "radicals_formed": "CCCN(C)C(=O)Cc1[c]cccc1 + [H]", "bond_dissociation_enthalpy_kj_per_mol": 470.2}
{"bond": "C-H", "radicals_formed": "[CH2]CCN(C)C(=O)Cc1ccccc1 + [H]", "bond_dissociation_enthalpy_kj_per_mol": 425.3}
{"bond": "C-C", "radicals_formed": "[CH2]C(=O)N(C)CCC + [c]1ccccc1", "bond_dissociation_enthalpy_kj_per_mol": 421.6}
{"bond": "C-H", "radicals_formed": "C[CH]CN(C)C(=O)Cc1ccccc1 + [H]", "bond_dissociation_enthalpy_kj_per_mol": 415.2}
{"bond": "C-H", "radicals_formed": "CC[CH]N(C)C(=O)Cc1ccccc1 + [H]", "bond_dissociation_enthalpy_kj_per_mol": 392.4}
{"bond": "C-H", "radicals_formed": "[CH2]N(CCC)C(=O)Cc1ccccc1 + [H]", "bond_dissociation_enthalpy_kj_per_mol": 387.9}
{"bond": "C-N", "radicals_formed": "CCC[N]C + O=[C]Cc1ccccc1", "bond_dissociation_enthalpy_kj_per_mol": 385.5}
{"bond": "C-C", "radicals_formed": "[CH3] + [CH2]CN(C)C(=O)Cc1ccccc1", "bond_dissociation_enthalpy_kj_per_mol": 380.8}
{"bond": "C-N", "radicals_formed": "[CH2]CC + C[N]C(=O)Cc1ccccc1", "bond_dissociation_enthalpy_kj_per_mol": 379.4}
{"bond": "C-N", "radicals_formed": "CCC[N]C(=O)Cc1ccccc1 + [CH3]", "bond_dissociation_enthalpy_kj_per_mol": 377.3}
{"bond": "C-H", "radicals_formed": "CCCN(C)C(=O)[CH]c1ccccc1 + [H]", "bond_dissociation_enthalpy_kj_per_mol": 366.0}
{"bond": "C-C", "radicals_formed": "[CH2]C + [CH2]N(C)C(=O)Cc1ccccc1", "bond_dissociation_enthalpy_kj_per_mol": 345.1}
{"bond": "C-C", "radicals_formed": "CCCN(C)[C]=O + [CH2]c1ccccc1", "bond_dissociation_enthalpy_kj_per_mol": 310.1}